Computed reaction energies (gas phase, 298.15 K, ±0.5 to 1 kcal/mol)

{"reaction": "COCC(O)CN ⇌ COC=CCN + O (water)", "reaction_enthalpy_kcal_per_mol": 9.5}
{"reaction": "COCC(O)CN ⇌ COCC(=O)CN + [H][H] (hydrogen)", "reaction_enthalpy_kcal_per_mol": 17.5}
{"reaction": "CC(=O)NCC(O)Cc1ccccc1 + O[N+](=O)[O-] (nitric acid) ⇌ CC(=O)NCC(O)Cc1ccccc1[N+](=O)[O-] + O (water)", "reaction_enthalpy_kcal_per_mol": -27.2}
{"reaction": "CC(=O)NCC(O)Cc1ccccc1 + ClCl (chlorine) ⇌ CC(=O)NCC(O)Cc1cccc(Cl)c1 + Cl (hydrogen chloride)", "reaction_enthalpy_kcal_per_mol": -29.5}
{"reaction": "CC(C)(C)C1COC(N)C1 + ClCl (chlorine) ⇌ CC(C)(CCl)C1COC(N)C1 + Cl (hydrogen chloride)", "reaction_enthalpy_kcal_per_mol": -28.2}
{"reaction": "CC(C)(C)C1COC(N)C1 + C (methane) ⇌ CC(C)C (isobutane) + CC1COC(N)C1", "reaction_enthalpy_kcal_per_mol": 3.3}
{"reaction": "C#CCC(O)(O)Cc1ccco1 + ClCl (chlorine) ⇌ C#CCC(O)(O)Cc1occc1Cl + Cl (hydrogen chloride)", "reaction_enthalpy_kcal_per_mol": -26.9}
{"reaction": "C#CCC(O)(O)Cc1ccco1 + ClCl (chlorine) ⇌ C#CCC(O)(O)C(Cl)c1ccco1 + Cl (hydrogen chloride)", "reaction_enthalpy_kcal_per_mol": -26.5}
{"reaction": "CC(C)c1cccc(NN)c1 + O[N+](=O)[O-] (nitric acid) ⇌ CC(C)c1cc(NN)ccc1[N+](=O)[O-] + O (water)", "reaction_enthalpy_kcal_per_mol": -28.9}
{"reaction": "CC(C)c1cccc(NN)c1 + O[N+](=O)[O-] (nitric acid) ⇌ CC(C)c1cccc(NN)c1[N+](=O)[O-] + O (water)", "reaction_enthalpy_kcal_per_mol": -27.7}
{"reaction": "CC(=O)Nc1cccc(C(=O)NCC=O)c1 + O (water) ⇌ CC(=O)Nc1cccc(C(=O)NCC(O)O)c1", "reaction_enthalpy_kcal_per_mol": -8.5}
{"reaction": "CC(=O)Nc1cccc(C(=O)NCC=O)c1 + CN (methylamine) ⇌ CN=CCNC(=O)c1cccc(NC(C)=O)c1 + O (water)", "reaction_enthalpy_kcal_per_mol": -6.3}
{"reaction": "C=C(COC=Cc1ccc(F)cc1)P(C)C + Br (hydrogen bromide) ⇌ CP(C)C(C)(Br)COC=Cc1ccc(F)cc1", "reaction_enthalpy_kcal_per_mol": -17.7}
{"reaction": "C=C(COC=Cc1ccc(F)cc1)P(C)C + O[N+](=O)[O-] (nitric acid) ⇌ C=C(COC=Cc1ccc(F)c([N+](=O)[O-])c1)P(C)C + O (water)", "reaction_enthalpy_kcal_per_mol": -22.2}